# Tautomeric equilibria (calculated, isolated molecules, 298.15 K, ±1.5 kJ/mol)

tautomer A     tautomer B     ΔH (A to B) (kJ/mol)  ΔG (A to B) (kJ/mol)
CC(=O)CCC(C)N  C=C(O)CCC(C)N  54                    54
CC(=O)CCC(C)N  CC(O)=CCC(C)N  31                    34